**Reaction enthalpies from bond strengths (computed, isolated molecules, 298.15 K, bond dissociation enthalpies in kJ/mol, from a machine-learned potential, ±3 kJ/mol)**

CN(C)c1cccc(S(=O)(=O)NC[N+](=O)[O-])c1 + hydrogen fluoride, F -> CN(C)c1cccc(S(=O)(=O)NCF)c1 + O=[NH+][O-]; broken C-N in CN(C)c1cccc(S(=O)(=O)NC[N+](=O)[O-])c1 244.4, F-H in hydrogen fluoride, F 570.3; formed C-F in CN(C)c1cccc(S(=O)(=O)NCF)c1 467.6, N-H in O=[NH+][O-] 294.5; ΔH 814.7 - 762.1 = 52.6 kJ/mol